## Reaction thermochemistry, computed (isolated molecules, 298.15 K, ±0.6 kcal/mol)

reaction                                                                      type                             ΔH (kcal/mol)  Gibbs energy of reaction (kcal/mol)
COCC(C)CO + C (methane) → CC (ethane) + COCCCO                                exchange of groups with methane  4.3            3.3
COCC(CO)C1CC1 + C (methane) → CCOC + OCCC1CC1 ((2-hydroxyethyl)cyclopropane)  exchange of groups with methane  5.6            3.3